Geometry (calculated, isolated molecules, Å, at the energy minimum)

FC(F)(F)n1cccn1, C4H3F3N2:

Rotational constants (GHz): 3.578, 1.328, 1.162

12
FC(F)(F)n1cccn1 C4H3F3N2
F -2.023 0.584 -1.571
C -1.208 1.152 -0.696
F -1.951 1.737 0.230
F -0.495 2.082 -1.320
N -0.319 0.204 -0.124
C 1.043 0.196 -0.166
C 1.433 -0.914 0.536
C 0.228 -1.514 0.965
N -0.835 -0.836 0.565
H 1.595 0.960 -0.678
H 2.440 -1.244 0.713
H 0.093 -2.409 1.547

N#Cc1ccc(/C(O)=C\C(=O)CN)cc1, C11H10N2O2:

Rotational constants (GHz): 1.123, 0.308, 0.256

25
N#Cc1ccc(/C(O)=C\C(=O)CN)cc1 C11H10N2O2
N 1.989 -5.241 -1.553
C 1.715 -4.125 -1.412
C 1.371 -2.743 -1.242
C 2.380 -1.788 -1.116
C 2.038 -0.452 -0.962
C 0.696 -0.065 -0.916
C 0.369 1.373 -0.805
O 1.014 2.177 -1.690
C -0.462 1.962 0.074
C -1.135 1.311 1.207
O -1.072 0.123 1.468
C -1.953 2.258 2.077
N -2.612 1.655 3.213
C -0.305 -1.028 -1.041
C 0.028 -2.361 -1.207
H 3.415 -2.093 -1.136
H 2.816 0.291 -0.849
H 1.453 1.630 -2.347
H -0.591 3.033 -0.026
H -1.292 3.058 2.417
H -2.694 2.740 1.433
H -1.916 1.251 3.827
H -3.168 0.870 2.897
H -1.340 -0.728 -1.001
H -0.743 -3.110 -1.308

C/N=C\CC1CCC1, C7H13N:

Rotational constants (GHz): 4.503, 1.068, 0.996

21
C/N=C\CC1CCC1 C7H13N
C -2.913 0.513 0.333
N -2.110 1.732 0.346
C -0.893 1.654 0.702
C -0.096 0.445 1.104
C 1.016 0.179 0.104
C 0.641 -0.329 -1.307
C 1.904 -1.216 -1.268
C 1.889 -1.085 0.271
H -2.980 0.064 1.326
H -2.505 -0.232 -0.352
H -3.917 0.762 0.005
H -0.334 2.591 0.691
H 0.343 0.632 2.089
H -0.728 -0.439 1.190
H 1.658 1.058 0.015
H 0.541 0.400 -2.108
H -0.264 -0.938 -1.264
H 1.839 -2.214 -1.694
H 2.761 -0.701 -1.699
H 1.311 -1.890 0.727
H 2.838 -0.986 0.792

CC(C)[C@@H]1[C@@H](C(F)(F)F)[C@H](/C=N\O)CN1C, C10H17F3N2O:

Rotational constants (GHz): 0.555, 0.500, 0.419

33
CC(C)[C@@H]1[C@@H](C(F)(F)F)[C@H](/C=N\O)CN1C C10H17F3N2O
C 0.618 0.092 2.789
C 0.111 0.919 1.613
C 1.236 1.736 0.991
C -0.627 0.045 0.592
C 0.265 -0.970 -0.163
C -0.111 -2.397 0.154
F 0.676 -3.269 -0.482
F -0.008 -2.660 1.464
F -1.375 -2.685 -0.200
C 0.040 -0.662 -1.663
C 1.084 0.278 -2.187
N 2.300 -0.014 -2.439
O 2.556 -1.362 -2.134
C -1.321 0.015 -1.652
N -1.237 0.855 -0.470
C -2.512 1.429 -0.093
H 1.391 -0.611 2.474
H -0.183 -0.481 3.253
H 1.054 0.744 3.546
H -0.634 1.620 2.001
H 2.043 1.097 0.628
H 0.872 2.330 0.156
H 1.664 2.407 1.735
H -1.409 -0.511 1.132
H 1.316 -0.879 0.102
H 0.063 -1.577 -2.254
H 0.823 1.311 -2.379
H 3.473 -1.460 -2.399
H -2.124 -0.732 -1.582
H -1.497 0.625 -2.540
H -3.254 0.657 0.160
H -2.393 2.086 0.765
H -2.901 2.023 -0.919

C=C(C)CC(C)=N, C6H11N:

Rotational constants (GHz): 4.688, 1.581, 1.555

18
C=C(C)CC(C)=N C6H11N
C -1.653 -0.528 -1.583
C -1.167 -0.119 -0.410
C -1.756 1.034 0.346
C 0.031 -0.772 0.214
C 1.310 0.042 0.087
C 2.404 -0.324 1.044
N 1.507 0.964 -0.767
H -1.213 -1.363 -2.112
H -2.505 -0.042 -2.038
H -2.587 1.482 -0.194
H -1.004 1.804 0.526
H -2.116 0.704 1.323
H 0.216 -1.748 -0.241
H -0.153 -0.956 1.276
H 3.309 0.224 0.804
H 2.099 -0.093 2.066
H 2.603 -1.397 1.005
H 0.674 1.088 -1.346

CC(C)(C)CCCBr, C7H15Br:

Rotational constants (GHz): 2.924, 0.510, 0.486

23
CC(C)(C)CCCBr C7H15Br
C 0.043 -1.395 -1.341
C 0.094 -0.944 0.117
C -1.259 -1.199 0.779
C 1.162 -1.755 0.849
C 0.480 0.539 0.222
C -0.443 1.519 -0.489
C -0.005 2.960 -0.340
Br -0.178 3.594 1.498
H -0.754 -0.894 -1.891
H 0.988 -1.191 -1.847
H -0.143 -2.469 -1.398
H -1.483 -2.267 0.778
H -2.069 -0.691 0.256
H -1.255 -0.856 1.815
H 1.220 -1.462 1.898
H 2.144 -1.600 0.400
H 0.934 -2.821 0.807
H 0.532 0.807 1.280
H 1.491 0.661 -0.181
H -0.456 1.308 -1.562
H -1.469 1.422 -0.131
H -0.616 3.637 -0.927
H 1.042 3.098 -0.594